# Geometry (computed, gas phase, Å, at the energy minimum)

## N#CC[N@]1C[C@H]1c1ccccc1, C10H10N2

22
C10H10N2
N 1.013 3.872 1.835
C 0.790 3.489 0.766
C 0.467 2.942 -0.565
N -0.296 1.705 -0.557
C -1.271 1.512 0.509
C 0.000 0.733 0.493
C 0.044 -0.701 0.110
C 0.668 -1.618 0.953
C 0.690 -2.971 0.631
C 0.090 -3.417 -0.541
C -0.530 -2.504 -1.388
C -0.554 -1.153 -1.066
H -0.098 3.694 -1.113
H 1.401 2.769 -1.098
H -2.185 1.024 0.199
H -1.368 2.284 1.262
H 0.726 1.034 1.241
H 1.137 -1.272 1.865
H 1.179 -3.673 1.291
H 0.109 -4.467 -0.795
H -0.992 -2.845 -2.304
H -1.019 -0.436 -1.729

Rotational constants (GHz): 2.656, 0.483, 0.439

## N#CC[N@]1C[C@@H]1c1ccccc1, C10H10N2

22
C10H10N2
N -0.495 1.133 3.359
C 0.322 0.674 2.684
C 1.353 0.097 1.812
N 1.052 -1.301 1.542
C 1.691 -1.821 0.333
C 0.230 -1.572 0.340
C -0.378 -0.461 -0.447
C 0.175 -0.010 -1.644
C -0.420 1.032 -2.349
C -1.574 1.634 -1.862
C -2.137 1.184 -0.672
C -1.547 0.140 0.028
H 2.309 0.145 2.331
H 1.419 0.718 0.912
H 2.075 -2.827 0.410
H 2.305 -1.129 -0.232
H -0.419 -2.424 0.498
H 1.067 -0.481 -2.033
H 0.017 1.370 -3.278
H -2.032 2.448 -2.405
H -3.032 1.650 -0.285
H -1.982 -0.201 0.958

Rotational constants (GHz): 1.425, 0.801, 0.591